Enthalpies of isomers, calculated (isolated molecules, 298.15 K):

C8H12F2O (±0.009 eV)

isomer	relative enthalpy (eV)
COC/C=C(/C(F)F)C1CC1	0.000
COC/C=C(\C(F)F)C1CC1	0.044

C8H14OSi (±0.009 eV)

isomer	relative enthalpy (eV)
C[Si](C)(C)/C=C/C=C/C=O	0.000
C[Si](C)(C)/C=C\C=C\C=O	0.037
C[Si](C)(C)/C=C/C=C\C=O	0.116
C[Si](C)(C)/C=C\C=C/C=O	0.163

C4H8BrNO (±0.007 eV)

isomer	relative enthalpy (eV)
OCC/N=C/CBr	0.000
OCC/N=C\CBr	0.158

C8H9NO (±0.02 eV)

isomer	relative enthalpy (eV)
Oc1cccnc1C1CC1	0.000
C#CC[C@H](CC#N)CC=O	1.238

C15H22N4O4 (±0.014 eV)

isomer	relative enthalpy (eV)
NC(=O)CCOc1cnncc1CNC[C@H]1CCO[C@H]2CO[C@@H]12	0.000
NC(=O)CCOc1cnncc1CNC[C@H]1CCO[C@@H]2CO[C@H]12	0.255
NC(=O)CCOc1cnncc1CNC[C@H]1CCO[C@@H]2CO[C@@H]12	0.663

C10H12S (±0.02 eV)

isomer	relative enthalpy (eV)
C1=CC[C@H](c2cccs2)CC1	0.000
C1=C[C@H](c2cccs2)CCC1	0.021
CC(C)[C@H]1C=C1c1cccs1	1.881
CC(C)C1=C[C@H]1c1cccs1	1.900